**Computed conformers (isolated molecules, atoms numbered as in the SMILES, hydrogens last, ±0.1 kcal/mol)**

C[C@H]1OCNC[C@@H]1OC(F)(F)F

conformer,shape,ΔE (kcal/mol)
1,C6-C7-O8-C9 105°; C7-O8-C9-F10 63°; C1 on C2 equatorial; O8 on C7 equatorial,0.00
2,C6-C7-O8-C9 105°; C7-O8-C9-F10 -177°; C1 on C2 equatorial; O8 on C7 equatorial,3.28
3,C6-C7-O8-C9 -42°; C7-O8-C9-F10 -48°; C1 on C2 equatorial; O8 on C7 equatorial,3.28

C[C@H]1OCNC[C@@H]2CCCN[C@H]21

conformer,shape,ΔE (kcal/mol)
1,C6 on C7 equatorial; C2 on C12 equatorial,0.00
2,C6 on C7 equatorial; C2 on C12 equatorial,1.14
3,C6 on C7 equatorial; C2 on C12 equatorial,1.19
4,differs in other angles,2.52
5,C6 on C7 equatorial; C2 on C12 equatorial,4.42

C[C@H]1OCNC[C@@H]2CCCN[C@@H]21

conformer,shape,ΔE (kcal/mol)
1,C6 on C7 axial; C2 on C12 equatorial,0.00
2,C6 on C7 axial; C2 on C12 equatorial,2.61
3,C6 on C7 equatorial; C2 on C12 axial,4.11
4,differs in other angles,6.17
5,differs in other angles,7.45